Computed conformers (isolated molecules, atoms numbered as in the SMILES, hydrogens last, from a machine-learned potential, ±0.1 kcal/mol)

CP(C)[C@@H]1C=C[C@H](C=O)C=C1:

conformer: shape | energy above the lowest (kcal/mol)
1: C1-P2-C4-C5 -69°; C6-C7-C8-O9 120° | 0.00
2: C1-P2-C4-C5 177°; C6-C7-C8-O9 120° | 0.04
3: C1-P2-C4-C5 177°; C6-C7-C8-O9 -1° | 0.38

CP(C)[C@@H]1C=C[C@@H](C=O)C=C1:

1: C1-P2-C4-C5 51°; C6-C7-C8-O9 -119° | 0.00
2: C1-P2-C4-C5 -169°; C6-C7-C8-O9 -119° | 1.12
3: C1-P2-C4-C5 -168°; C6-C7-C8-O9 -8° | 1.16

O=CN(CO)Cc1cccs1:

1: O1-C2-N3-C4 -4°; C2-N3-C4-O5 -71°; N3-C4-O5-H15 71°; C2-N3-C6-C7 -136°; N3-C6-C7-C8 -131° | 0.00
2: O1-C2-N3-C4 167°; C2-N3-C4-O5 -78°; N3-C4-O5-H15 -65°; C2-N3-C6-C7 88°; N3-C6-C7-C8 -77° | 0.45
3: O1-C2-N3-C4 -173°; C2-N3-C4-O5 -120°; N3-C4-O5-H15 62°; C2-N3-C6-C7 -91°; N3-C6-C7-C8 76° | 0.71
4: O1-C2-N3-C4 0°; C2-N3-C4-O5 -61°; N3-C4-O5-H15 66°; C2-N3-C6-C7 110°; N3-C6-C7-C8 -7°; hydrogen bond O5-H···O1 2.15 Å | 0.73

Nc1ccc(/C=N\CCc2ccccc2)cc1:

1: H18-N1-C2-C3 27°; C4-C5-C6-N7 129°; C6-N7-C8-C9 -104°; N7-C8-C9-C10 69°; C8-C9-C10-C11 -101° | 0.00
2: H18-N1-C2-C3 156°; C4-C5-C6-N7 122°; C6-N7-C8-C9 -107°; N7-C8-C9-C10 68°; C8-C9-C10-C11 81° | 0.01
3: H18-N1-C2-C3 158°; C4-C5-C6-N7 -146°; C6-N7-C8-C9 143°; N7-C8-C9-C10 -68°; C8-C9-C10-C11 -91° | 0.78
4: H18-N1-C2-C3 -157°; C4-C5-C6-N7 -144°; C6-N7-C8-C9 -109°; N7-C8-C9-C10 -175°; C8-C9-C10-C11 -98° | 1.25

C=CC/C=C/O[C@H](C=C)CC(C)=O:

1: C1-C2-C3-C4 -119°; C2-C3-C4-C5 -116°; C4-C5-O6-C7 5°; C5-O6-C7-C8 -80°; O6-C7-C8-C9 -9° | 0.00
2: C1-C2-C3-C4 8°; C2-C3-C4-C5 -119°; C4-C5-O6-C7 -3°; C5-O6-C7-C8 -77°; O6-C7-C8-C9 131° | 0.33
3: C1-C2-C3-C4 -119°; C2-C3-C4-C5 -117°; C4-C5-O6-C7 1°; C5-O6-C7-C8 -160°; O6-C7-C8-C9 -2° | 0.39
4: C1-C2-C3-C4 -8°; C2-C3-C4-C5 118°; C4-C5-O6-C7 175°; C5-O6-C7-C8 -75°; O6-C7-C8-C9 -8° | 0.60
5: C1-C2-C3-C4 -116°; C2-C3-C4-C5 13°; C4-C5-O6-C7 -1°; C5-O6-C7-C8 -73°; O6-C7-C8-C9 146° | 0.81

C=CC/C=C\O[C@H](C=C)CC(C)=O:

1: C1-C2-C3-C4 -9°; C2-C3-C4-C5 86°; C4-C5-O6-C7 177°; C5-O6-C7-C8 -82°; O6-C7-C8-C9 -3° | 0.00
2: C1-C2-C3-C4 -118°; C2-C3-C4-C5 -122°; C4-C5-O6-C7 161°; C5-O6-C7-C8 -84°; O6-C7-C8-C9 -4° | 0.59
3: C1-C2-C3-C4 -120°; C2-C3-C4-C5 110°; C4-C5-O6-C7 -149°; C5-O6-C7-C8 -161°; O6-C7-C8-C9 -2° | 0.77
4: C1-C2-C3-C4 -8°; C2-C3-C4-C5 117°; C4-C5-O6-C7 -148°; C5-O6-C7-C8 -160°; O6-C7-C8-C9 -2° | 1.28
5: C1-C2-C3-C4 119°; C2-C3-C4-C5 120°; C4-C5-O6-C7 -153°; C5-O6-C7-C8 -160°; O6-C7-C8-C9 -2° | 1.46